Calculated bonds broken and formed (gas phase, 298.15 K, bond dissociation enthalpies in kcal/mol, from a machine-learned potential, ±0.5 kcal/mol):

CC(=O)CNc1cccc(S)c1 + [H][H] → CC(=O)CN + Sc1ccccc1: ΔH -7.1 kcal/mol
  broken: N-C in CC(=O)CNc1cccc(S)c1 101.7, H-H in [H][H] 104.1
  formed: N-H in CC(=O)CN 100.3, C-H in Sc1ccccc1 112.6